Calculated isomers (isolated molecules, 298.15 K, ±1 kJ/mol)

C9H11ClF3NO2S:

| isomer | ΔH relative to the lowest isomer listed (kJ/mol) |
| --- | --- |
| CC(=O)[C@@]1(C(F)(F)F)C[C@](Cl)(C(N)=O)CCS1 | 0.0 |
| CC(=O)[C@@]1(C(F)(F)F)C[C@@](Cl)(C(N)=O)CCS1 | 6.8 |

C9H12O:

| isomer | ΔH relative to the lowest isomer listed (kJ/mol) |
| --- | --- |
| C#CCO/C=C/C1CCC1 | 0.0 |
| C#CCO/C=C\C1CCC1 | 4.5 |